Relaxed molecules: calculated positions (Å); atoms in no particular order

21
C8H10N2O
N 2.06 -1.57 -2.61
C -1.42 0.57 2.50
H -0.52 -1.89 -2.11
C 1.30 -0.83 -1.71
O -1.15 -0.76 2.72
H -0.70 2.33 1.40
H 1.53 -1.98 -3.36
N -2.38 0.91 1.46
C -0.21 0.57 0.22
H -0.94 -1.18 1.88
H 2.94 0.40 -1.07
H 2.87 -1.08 -2.97
C -0.96 1.28 1.28
C -0.05 -1.12 -1.51
C 1.89 0.17 -0.93
H -1.84 -0.64 -0.43
H -2.94 1.70 1.72
H 1.62 1.62 0.61
C 1.15 0.85 0.02
C -0.79 -0.43 -0.56
H -1.46 1.10 3.43

Bonds of each atom but hydrogen, with their lengths:
N1: C4 1.39, H7 1.01, H12 1.01
C2: O5 1.37, N8 1.46, C13 1.48, H21 1.07
C4: N1 1.39, C14 1.40, C15 1.40
O5: C2 1.37, H10 0.96
N8: C2 1.46, C13 1.48, H17 1.00
C9: C13 1.48, C19 1.40, C20 1.39
C13: C2 1.48, H6 1.09, N8 1.48, C9 1.48
C14: H3 1.08, C4 1.40, C20 1.39
C15: C4 1.40, H11 1.08, C19 1.38
C19: C9 1.40, C15 1.38, H18 1.08
C20: C9 1.39, C14 1.39, H16 1.08

Aromatic bonds: C4:C14, C4:C15, C9:C19, C9:C20, C14:C20, C15:C19

SMILES: Nc1ccc([C@H]2N[C@H]2O)cc1

Atoms in the order of the SMILES: N1, C4, C15, C19, C9, C13, N8, C2, O5, C20, C14

24
C11H9F3O
C -2.17 -0.94 -1.69
C -0.93 -0.47 -1.52
H -2.30 0.82 0.43
C 0.62 -1.68 -3.20
F 2.30 1.90 3.47
H 1.61 -0.61 -0.59
C 0.56 0.92 2.23
H -1.44 1.58 2.62
H 0.33 -2.62 -2.75
O -0.42 -1.00 -3.89
H -2.50 -1.27 -2.66
C 1.09 1.35 3.57
C 0.03 -0.45 -2.66
F 0.29 2.24 4.16
C -1.26 0.65 0.69
H -2.86 -1.00 -0.85
C 1.42 0.31 1.33
H 1.59 -1.65 -3.68
C -0.42 0.02 -0.23
H 0.60 0.47 -2.77
C 0.93 -0.13 0.10
C -0.78 1.09 1.92
H 2.47 0.18 1.57
F 1.21 0.31 4.41

Bonds of each atom but hydrogen, with their lengths:
C1: C2 1.34, H11 1.08, H16 1.09
C2: C1 1.34, C13 1.49, C19 1.47
C4: H9 1.08, O10 1.42, C13 1.47, H18 1.08
F5: C12 1.33
C7: C12 1.50, C17 1.39, C22 1.39
O10: C4 1.42, C13 1.42
C12: F5 1.33, C7 1.50, F14 1.33, F24 1.34
C13: C2 1.49, C4 1.47, O10 1.42, H20 1.09
F14: C12 1.33
C15: H3 1.09, C19 1.40, C22 1.39
C17: C7 1.39, C21 1.40, H23 1.08
C19: C2 1.47, C15 1.40, C21 1.40
C21: H6 1.08, C17 1.40, C19 1.40
C22: C7 1.39, H8 1.08, C15 1.39
F24: C12 1.34

Double bond: C1=C2
Aromatic bonds: C7:C17, C7:C22, C15:C19, C15:C22, C17:C21, C19:C21

SMILES: C=C(c1ccc(C(F)(F)F)cc1)[C@H]1CO1

Atoms in the order of the SMILES: C1, C2, C19, C15, C22, C7, C12, F14, F24, F5, C17, C21, C13, C4, O10